Computed enthalpies of isomers (gas phase, 298.15 K)

C6H11ClN2 (±0.19 kcal/mol):

isomer,relative enthalpy (kcal/mol)
C=C[C@@H](N)N/C=C\CCl,0.0
C=C[C@@H](N)N/C=C/CCl,0.4

C11H9N3O2 (±0.3 kcal/mol):

isomer,relative enthalpy (kcal/mol)
N#Cc1ccc(CC(=O)/N=C/C(N)=O)cc1,0.0
N#Cc1ccc(CC(=O)/N=C\C(N)=O)cc1,1.3

C9H14F2S (±0.5 kcal/mol):

isomer,relative enthalpy (kcal/mol)
FC(F)[C@@H]1CC[C@@H]2CCSC[C@H]21,0.0
FC(F)[C@@H]1CC[C@@H]2CCCS[C@H]21,0.3

C7H12NO4P (±0.6 kcal/mol):

isomer,relative enthalpy (kcal/mol)
CP(C)CC(=O)OC(=O)CC(N)=O,0.0
COC(=O)CC(=O)O/N=C/P(C)C,56.6
C=C[C@@H](OC(=O)CP(C)C)[N+](=O)[O-],93.7
C=C[C@@H](OC(=O)C[N+](=O)[O-])P(C)C,98.7

C17H25NO4S2 (±0.3 kcal/mol):

isomer,relative enthalpy (kcal/mol)
CO[C@@H]1[C@@H]([C@@H](O)c2ccncc2)SCC[C@H]2CCC[C@@]21S(C)(=O)=O,0.0
CO[C@@H]1[C@@H]([C@H](O)c2ccncc2)SCC[C@@H]2CCC[C@@]21S(C)(=O)=O,0.9
CO[C@@H]1[C@@H]([C@H](O)c2ccncc2)SCC[C@H]2CCC[C@@]21S(C)(=O)=O,2.1
CO[C@@H]1[C@H]([C@@H](O)c2ccncc2)SCC[C@@H]2CCC[C@]21S(C)(=O)=O,4.1

C17H29BrO2 (±0.3 kcal/mol):

isomer,relative enthalpy (kcal/mol)
CC(C)([C@@H](O)[C@H]1CC[C@@H]2CCC[C@H]2C1)[C@@]1(Br)CCOC1,0.0
CC(C)([C@@H](O)[C@@H]1CC[C@H]2CCC[C@@H]2C1)[C@@]1(Br)CCOC1,0.2
CC(C)([C@@H](O)[C@@H]1CC[C@H]2CCC[C@@H]2C1)[C@]1(Br)CCOC1,0.4
CC(C)([C@@H](O)[C@@H]1CC[C@@H]2CCC[C@@H]2C1)[C@@]1(Br)CCOC1,1.8